Bond dissociation enthalpy by substituent, calculated (gas phase, 298.15 K, from a machine-learned potential, ±2 kJ/mol)

substituent,molecule,product,bond dissociation enthalpy (kJ/mol)
H,CC(=O)OC(C)C(=O)O,CC(=O)OC(C)C([O])=O + [H],464.0
2-furyl,CC(=O)OC(Cc1ccco1)C(=O)O,CC(=O)OC(Cc1ccco1)C([O])=O + [H],463.9
methoxycarbonyl,COC(=O)CC(OC(C)=O)C(=O)O,COC(=O)CC(OC(C)=O)C([O])=O + [H],461.6
2-hydroxyethyl,CC(=O)OC(CCCO)C(=O)O,CC(=O)OC(CCCO)C([O])=O + [H],458.3
4-chlorophenyl,CC(=O)OC(Cc1ccc(Cl)cc1)C(=O)O,CC(=O)OC(Cc1ccc(Cl)cc1)C([O])=O + [H],464.3
dihydroxyboryl,CC(=O)OC(CB(O)O)C(=O)O,CC(=O)OC(CB(O)O)C([O])=O + [H],468.1

substituent,molecule,product,bond dissociation enthalpy (kJ/mol)
amino,Nc1cc(Br)[nH]n1,Nc1[c]c(Br)[nH]n1 + [H],509.2
tert-butyl,CC(C)(C)c1cc(Br)[nH]n1,CC(C)(C)c1[c]c(Br)[nH]n1 + [H],505.9
H,Brc1ccn[nH]1,Brc1[c]cn[nH]1 + [H],508.9
acetyl,CC(=O)c1cc(Br)[nH]n1,CC(=O)c1[c]c(Br)[nH]n1 + [H],515.2
bromo,Brc1cc(Br)[nH]n1,Brc1[c]c(Br)[nH]n1 + [H],514.4
vinyl,C=Cc1cc(Br)[nH]n1,C=Cc1[c]c(Br)[nH]n1 + [H],507.7
carboxy,O=C(O)c1cc(Br)[nH]n1,O=C(O)c1[c]c(Br)[nH]n1 + [H],517.5
dimethylamino,CN(C)c1cc(Br)[nH]n1,CN(C)c1[c]c(Br)[nH]n1 + [H],505.9

substituent,molecule,product,bond dissociation enthalpy (kJ/mol)
nitro,COC(=O)C(NC(=O)c1ccccc1)[N+](=O)[O-],COC(=O)C(N[C]=O)[N+](=O)[O-] + [c]1ccccc1,437.3
cyclopropyl,COC(=O)C(NC(=O)c1ccccc1)C1CC1,COC(=O)C(N[C]=O)C1CC1 + [c]1ccccc1,426.2
methoxy,COC(=O)C(NC(=O)c1ccccc1)OC,COC(=O)C(N[C]=O)OC + [c]1ccccc1,426.2
cyano,COC(=O)C(C#N)NC(=O)c1ccccc1,COC(=O)C(C#N)N[C]=O + [c]1ccccc1,432.3
amino,COC(=O)C(N)NC(=O)c1ccccc1,COC(=O)C(N)N[C]=O + [c]1ccccc1,426.7
ethynyl,C#CC(NC(=O)c1ccccc1)C(=O)OC,C#CC(N[C]=O)C(=O)OC + [c]1ccccc1,428.6
acetamido,COC(=O)C(NC(C)=O)NC(=O)c1ccccc1,COC(=O)C(N[C]=O)NC(C)=O + [c]1ccccc1,430.6
fluoro,COC(=O)C(F)NC(=O)c1ccccc1,COC(=O)C(F)N[C]=O + [c]1ccccc1,429.8